**Heats of reaction, computed (isolated molecules, 298.15 K, from a machine-learned potential, ±0.03 eV)**

reaction	reaction enthalpy (eV)	Gibbs energy of reaction (eV)	log10 K
CC(=O)CS(=O)(=O)NCBr + O (water) = CC(O)(O)CS(=O)(=O)NCBr	-0.353	0.190	-3.2
CC(=O)CS(=O)(=O)NCBr + CN (methylamine) = CN=C(C)CS(=O)(=O)NCBr + O (water)	-0.081	-0.043	0.7
CC(=O)CS(=O)(=O)NCC(C)C + ClCl (chlorine) = CC(C)CNS(=O)(=O)CC(=O)CCl + Cl (hydrogen chloride)	-1.039	-1.014	17.1
CC(=O)CS(=O)(=O)NCC(C)C + CN (methylamine) = CN=C(C)CS(=O)(=O)NCC(C)C + O (water)	-0.084	-0.053	0.9